Effects of one substituent (calculated, isolated molecules, 298.15 K, from a machine-learned potential, ±0.4 kcal/mol)

Bond dissociation enthalpy:

| substituent | molecule | product | bond dissociation enthalpy (kcal/mol) |
| --- | --- | --- | --- |
| H | CNCC(C)(C)C | C[N]CC(C)(C)C + [H] | 92.9 |
| vinyl | C=CCNCC(C)(C)C | C=CC[N]CC(C)(C)C + [H] | 93.6 |
| methylthio | CSCNCC(C)(C)C | CSC[N]CC(C)(C)C + [H] | 93.8 |
| benzyl | CC(C)(C)CNCCc1ccccc1 | CC(C)(C)C[N]CCc1ccccc1 + [H] | 93.8 |
| methylsulfonyl | CC(C)(C)CNCS(C)(=O)=O | CC(C)(C)C[N]CS(C)(=O)=O + [H] | 94.3 |
| hydroxy | CC(C)(C)CNCO | CC(C)(C)C[N]CO + [H] | 94.9 |
| ethynyl | C#CCNCC(C)(C)C | C#CC[N]CC(C)(C)C + [H] | 95.3 |
| bromo | CC(C)(C)CNCBr | CC(C)(C)C[N]CBr + [H] | 98.6 |

Deprotonation enthalpy:

| substituent | molecule | product | deprotonation enthalpy (kcal/mol) |
| --- | --- | --- | --- |
| nitro | CS(=O)(=O)OC[N+](=O)[O-] | CS(=O)(=O)O[CH-][N+](=O)[O-] | 340.5 |
| formyl | CS(=O)(=O)OCC=O | CS(=O)(=O)O[CH-]C=O | 343.2 |
| acetyl | CC(=O)COS(C)(=O)=O | CC(=O)[CH-]OS(C)(=O)=O | 347.0 |
| methylsulfonyl | CS(=O)(=O)COS(C)(=O)=O | CS(=O)(=O)[CH-]OS(C)(=O)=O | 349.0 |
| carboxy | CS(=O)(=O)OCC(=O)O | CS(=O)(=O)O[CH-]C(=O)O | 349.9 |
| methylsulfinyl | CS(=O)COS(C)(=O)=O | CS(=O)[CH-]OS(C)(=O)=O | 356.4 |
| carbamoyl | CS(=O)(=O)OCC(N)=O | CS(=O)(=O)O[CH-]C(N)=O | 357.2 |
| cyano | CS(=O)(=O)OCC#N | CS(=O)(=O)O[CH-]C#N | 357.2 |